# Isomers (computed, gas phase, 298.15 K, ±0.3 kcal/mol)

## C9H13N3O2

{"isomer": "CO[C@H]1C[C@H]1COc1cnc(N)nc1", "enthalpy_above_the_lowest_of_these_kcal_per_mol": 0.0}
{"isomer": "CO[C@H]1C[C@@H]1COc1cnc(N)nc1", "enthalpy_above_the_lowest_of_these_kcal_per_mol": 0.2}

## C14H22N4O

{"isomer": "C#C[C@H]1C[C@H](/C=N/C2NCCCN2)CC[C@H]1C(N)=O", "enthalpy_above_the_lowest_of_these_kcal_per_mol": 0.0}
{"isomer": "C#C[C@H]1C[C@H](/C=N\\C2NCCCN2)CC[C@H]1C(N)=O", "enthalpy_above_the_lowest_of_these_kcal_per_mol": 0.7}
{"isomer": "C#C[C@H]1C[C@@H](/C=N\\C2NCCCN2)CC[C@H]1C(N)=O", "enthalpy_above_the_lowest_of_these_kcal_per_mol": 0.9}
{"isomer": "C#C[C@H]1C[C@@H](/C=N/C2NCCCN2)CC[C@@H]1C(N)=O", "enthalpy_above_the_lowest_of_these_kcal_per_mol": 1.3}

## C16H15N3O2

{"isomer": "OCCCc1oncc1/N=C/c1ccc2cccnc2c1", "enthalpy_above_the_lowest_of_these_kcal_per_mol": 0.0}
{"isomer": "OCCCc1oncc1/N=C\\c1ccc2cccnc2c1", "enthalpy_above_the_lowest_of_these_kcal_per_mol": 8.8}

## C14H13N3S

{"isomer": "C(=N\\c1ccccc1)/c1cnc2c(n1)SCCC2", "enthalpy_above_the_lowest_of_these_kcal_per_mol": 0.0}
{"isomer": "C(=N/c1ccccc1)/c1cnc2c(n1)SCCC2", "enthalpy_above_the_lowest_of_these_kcal_per_mol": 4.9}

## C5H7F2NO2

{"isomer": "COC(=O)C/N=C/C(F)F", "enthalpy_above_the_lowest_of_these_kcal_per_mol": 0.0}
{"isomer": "COC(=O)C/N=C\\C(F)F", "enthalpy_above_the_lowest_of_these_kcal_per_mol": 2.9}

## C4H5NO4

{"isomer": "O=C1N[C@H](C(=O)O)[C@@H]1O", "enthalpy_above_the_lowest_of_these_kcal_per_mol": 0.0}
{"isomer": "O=C(O)[C@@H]1NC(=O)[C@H]1O", "enthalpy_above_the_lowest_of_these_kcal_per_mol": 1.3}